## Isomers of C15H14O3, computed (gas phase, 298.15 K, machine-learned potential, ±0.03 eV)

isomer: enthalpy above the lowest of these (eV)
COc1ccc([C@H]2O[C@@H]2Oc2ccccc2)cc1: 2.279
COc1ccc(/C=C/C(=O)Cc2ccco2)cc1: 2.036
O=C[C@H](COc1ccccc1)Oc1ccccc1: 1.688
Cc1ccc(/C(O)=C/C(=O)Cc2ccco2)cc1: 0.952
COC(=O)c1cccc(OCc2ccccc2)c1: 0.592
CCOc1cccc(C(=O)Oc2ccccc2)c1: 0.533
COC(=O)c1ccc(-c2ccc(OC)cc2)cc1: 0.487
O=C(OCc1ccccc1)[C@H](O)c1ccccc1: 0.318
CC(=O)OCOc1cccc(-c2ccccc2)c1: 0.317
O=C(OCc1ccccc1)OCc1ccccc1: 0.260
O=C(OCCO)c1cccc(-c2ccccc2)c1: 0.166
O=C(OCO)c1cccc(Cc2ccccc2)c1: 0.000